**Conformers (computed, isolated molecules, atoms numbered as in the SMILES, hydrogens last, ±0.004 eV)**

O=CN(Cc1nnc(/C=N\O)o1)[C@H]1SCSC[C@H]1C(F)(F)F:

conformer	shape	relative energy (eV)
1	O1-C2-N3-C4 -4°; C2-N3-C4-C5 -91°; N3-C4-C5-N6 -132°; N7-C8-C9-N10 1°; C9-N10-O11-H27 -1°; N3 on C13 axial; C19 on C18 equatorial; hydrogen bond O11-H···N7 1.82 Å	0.000
2	O1-C2-N3-C4 -9°; C2-N3-C4-C5 107°; N3-C4-C5-N6 113°; N7-C8-C9-N10 178°; C9-N10-O11-H27 -180°; N3 on C13 axial; C19 on C18 equatorial	0.078
3	O1-C2-N3-C4 7°; C2-N3-C4-C5 103°; N3-C4-C5-N6 100°; N7-C8-C9-N10 -1°; C9-N10-O11-H27 0°; N3 on C13 axial; C19 on C18 equatorial; hydrogen bond O11-H···N7 1.82 Å	0.084
4	O1-C2-N3-C4 8°; C2-N3-C4-C5 -123°; N3-C4-C5-N6 -106°; N7-C8-C9-N10 0°; C9-N10-O11-H27 0°; N3 on C13 axial; C19 on C18 equatorial; hydrogen bond O11-H···N7 1.82 Å	0.086

O=CN(O)c1ccnnc1:

conformer	shape	relative energy (eV)
1	O1-C2-N3-O4 0°; C2-N3-O4-H12 0°; C2-N3-C5-C6 -180°; hydrogen bond O4-H···O1 1.92 Å	0.000
2	O1-C2-N3-O4 0°; C2-N3-O4-H12 0°; C2-N3-C5-C6 -1°; hydrogen bond O4-H···O1 1.92 Å	0.033
3	O1-C2-N3-O4 -173°; C2-N3-O4-H12 -104°; C2-N3-C5-C6 19°	0.094
4	O1-C2-N3-O4 -171°; C2-N3-O4-H12 -107°; C2-N3-C5-C6 -154°	0.119

O=CN(O)c1cnon1:

conformer	shape	relative energy (eV)
1	O1-C2-N3-O4 -1°; C2-N3-O4-H11 0°; C2-N3-C5-C6 177°; hydrogen bond O4-H···O1 1.97 Å	0.000
2	O1-C2-N3-O4 173°; C2-N3-O4-H11 122°; C2-N3-C5-C6 1°	0.043
3	O1-C2-N3-O4 0°; C2-N3-O4-H11 0°; C2-N3-C5-C6 1°; hydrogen bond O4-H···O1 1.97 Å	0.121
4	O1-C2-N3-O4 -162°; C2-N3-O4-H11 -114°; C2-N3-C5-C6 -121°	0.240

O=CN(O)c1ncc2ncc(F)cc2n1:

conformer	shape	relative energy (eV)
1	O1-C2-N3-O4 0°; C2-N3-O4-H17 0°; C2-N3-C5-N6 0°; hydrogen bond O4-H···O1 1.92 Å	0.000
2	O1-C2-N3-O4 0°; C2-N3-O4-H17 0°; C2-N3-C5-N6 -178°; hydrogen bond O4-H···O1 1.93 Å	0.063
3	O1-C2-N3-O4 0°; C2-N3-O4-H17 179°; C2-N3-C5-N6 1°; hydrogen bond O4-H···N15 1.91 Å	0.064
4	O1-C2-N3-O4 0°; C2-N3-O4-H17 179°; C2-N3-C5-N6 -179°; hydrogen bond O4-H···N6 1.91 Å	0.128
5	O1-C2-N3-O4 -180°; C2-N3-O4-H17 178°; C2-N3-C5-N6 1°; hydrogen bond O4-H···N15 1.86 Å	0.237

O=CN(c1nc[nH]n1)S(=O)(=O)[C@H]1CC[C@]2(O)[C@H](O)C[C@]12F:

conformer	shape	relative energy (eV)
1	O1-C2-N3-C4 -1°; C2-N3-C4-N5 -105°; C2-N3-S9-O10 -19°; N3-S9-C12-C13 170°; C14-C15-O16-H30 60°; hydrogen bond O16-H···O10 2.20 Å	0.000
2	O1-C2-N3-C4 0°; C2-N3-C4-N5 -105°; C2-N3-S9-O10 -19°; N3-S9-C12-C13 171°; C14-C15-O16-H30 59°; hydrogen bond O16-H···O10 2.23 Å	0.041
3	O1-C2-N3-C4 -2°; C2-N3-C4-N5 -75°; C2-N3-S9-O10 147°; N3-S9-C12-C13 49°; C14-C15-O16-H30 64°; hydrogen bond O16-H···O11 2.21 Å	0.127
4	O1-C2-N3-C4 173°; C2-N3-C4-N5 75°; C2-N3-S9-O10 -50°; N3-S9-C12-C13 49°; C14-C15-O16-H30 63°; hydrogen bond O16-H···O11 2.18 Å	0.198
5	O1-C2-N3-C4 -170°; C2-N3-C4-N5 -56°; C2-N3-S9-O10 151°; N3-S9-C12-C13 52°; C14-C15-O16-H30 60°; hydrogen bond O16-H···O11 2.19 Å	0.233

O=CN1C[C@H](C(=O)O)CC[C@H]1Br:

conformer	shape	relative energy (eV)
1	O1-C2-N3-C4 -173°; C4-C5-C6-O7 15°; C5-C6-O8-H17 -178°	0.000
2	O1-C2-N3-C4 179°; C4-C5-C6-O7 -3°; C5-C6-O8-H17 180°	0.216
3	O1-C2-N3-C4 -180°; C4-C5-C6-O7 -112°; C5-C6-O8-H17 -179°	0.216
4	O1-C2-N3-C4 178°; C4-C5-C6-O7 150°; C5-C6-O8-H17 -176°	0.229
5	O1-C2-N3-C4 3°; C4-C5-C6-O7 -54°; C5-C6-O8-H17 180°	0.230